Electron affinities of radicals, calculated (gas phase, 298.15 K, from a machine-learned potential, ±3 kJ/mol):

radical: anion; electron affinity (kJ/mol)
[NH]c1csc(NS(=O)(=O)c2cccc([N+](=O)[O-])c2)c1: [NH-]c1csc(NS(=O)(=O)c2cccc([N+](=O)[O-])c2)c1; 202
[O]c1cncc(-c2ccccc2)c1: [O-]c1cncc(-c2ccccc2)c1; 259
Nc1csc([N]S(=O)(=O)c2cccc([N+](=O)[O-])c2)c1: Nc1csc([N-]S(=O)(=O)c2cccc([N+](=O)[O-])c2)c1; 302
N#Cc1cccc(OP([O])(=O)O)c1: N#Cc1cccc(OP(=O)([O-])O)c1; 483